Proton affinities (computed, gas phase, 298.15 K, machine-learned potential, ±0.5 kcal/mol)

**C=CC(=O)CNC(C)=O**

{"ion_formed": "C=CC(=O)CNC(C)=[OH+]", "atom": "O", "proton_affinity_kcal_per_mol": 215.8}

**N#Cc1cc[nH]c1**

{"ion_formed": "[NH+]#Cc1cc[nH]c1", "atom": "N", "proton_affinity_kcal_per_mol": 200.7}

**CSCCC(C)SC**

{"ion_formed": "CSC(C)CC[SH+]C", "atom": "S", "proton_affinity_kcal_per_mol": 211.0}
{"ion_formed": "CSCCC(C)[SH+]C", "atom": "S", "proton_affinity_kcal_per_mol": 210.7}

**CC(CCC=O)N(C)C**

{"ion_formed": "CC(CCC=O)[NH+](C)C", "atom": "N", "proton_affinity_kcal_per_mol": 239.5}

**CCC1CCN(F)CC1**

{"ion_formed": "CCC1CC[NH+](F)CC1", "atom": "N", "proton_affinity_kcal_per_mol": 212.5}

**NCC1CCCNC1N**

{"ion_formed": "NCC1CCC[NH2+]C1N", "atom": "N", "proton_affinity_kcal_per_mol": 238.6}
{"ion_formed": "NC1NCCCC1C[NH3+]", "atom": "N", "proton_affinity_kcal_per_mol": 236.5}
{"ion_formed": "NCC1CCCNC1[NH3+]", "atom": "N", "proton_affinity_kcal_per_mol": 236.5}

**Cc1csc(Cl)n1**

{"ion_formed": "Cc1csc(Cl)[nH+]1", "atom": "N", "proton_affinity_kcal_per_mol": 214.1}

**CSc1ccon1**

{"ion_formed": "CSc1cco[nH+]1", "atom": "N", "proton_affinity_kcal_per_mol": 208.0}
{"ion_formed": "C[SH+]c1ccon1", "atom": "S", "proton_affinity_kcal_per_mol": 187.6}

**C=CC(S)S(C)=O**

{"ion_formed": "C=CC(S)S(C)=[OH+]", "atom": "O", "proton_affinity_kcal_per_mol": 211.4}

**C#CCC(O)(C#N)CN**

{"ion_formed": "C#CCC(O)(C#N)C[NH3+]", "atom": "N", "proton_affinity_kcal_per_mol": 211.9}
{"ion_formed": "C#CCC(O)(C#[NH+])CN", "atom": "N", "proton_affinity_kcal_per_mol": 192.2}

**COCNCC(=O)OC**

{"ion_formed": "COC[NH2+]CC(=O)OC", "atom": "N", "proton_affinity_kcal_per_mol": 220.9}
{"ion_formed": "COC(=O)CNC[OH+]C", "atom": "O", "proton_affinity_kcal_per_mol": 217.5}